# Reaction thermochemistry (computed, gas phase, 298.15 K, machine-learned potential, ±1 kcal/mol)

| reaction | ΔH (kcal/mol) | ΔG (kcal/mol) |
| --- | --- | --- |
| COC1CCC(Cc2nncs2)C(NC(C)=O)N1 + methane (C) -> ethane (CC) + COC1CCC(Cc2nncs2)C(NC=O)N1 | 11.8 | 10.8 |
| COC1CCC(Cc2nncs2)C(NC(C)=O)N1 + water (O) -> acetic acid (CC(=O)O) + COC1CCC(Cc2nncs2)C(N)N1 | 6.0 | 4.2 |
| COC1CCC(Cc2nncs2)C(NC(C)=O)N1 + chlorine (ClCl) -> COC1CCC(Cc2nnc(Cl)s2)C(NC(C)=O)N1 + hydrogen chloride (Cl) | -25.9 | -25.1 |
| COC1CCC(Cc2nncs2)C(NC(C)=O)N1 + chlorine (ClCl) -> CC(=O)NC1NC(OCCl)CCC1Cc1nncs1 + hydrogen chloride (Cl) | -32.8 | -31.5 |